**Vibrations (calculated, gas phase, harmonic)**

CSCBC1CCC1, C6H13BS

Frequencies (harmonic, cm-1): 41, 48, 94, 123, 146, 186, 199, 226, 271, 484, 604, 653, 681, 748, 781, 815, 860, 869, 916, 938, 943, 964, 976, 987, 1009, 1049, 1099, 1126, 1170, 1190, 1214, 1240, 1248, 1255, 1280, 1288, 1356, 1387, 1417, 1476, 1486, 1490, 1490, 1516, 2575, 2997, 3036, 3038, 3043, 3059, 3073, 3091, 3108, 3113, 3122, 3134, 3142
Zero-point energy: 112.7 kcal/mol
Entropy at 298.15 K (vibrations below 60 cm^-1 counted as 60): 418.8 J/(mol K)
Rotational constants (GHz): 4.934, 0.721, 0.706

NC(=O)/C=N/CC=O, C4H6N2O2

Frequencies (harmonic, cm-1): 42, 59, 119, 138, 204, 280, 336, 362, 483, 550, 602, 619, 716, 753, 940, 976, 1058, 1077, 1094, 1130, 1233, 1313, 1353, 1403, 1417, 1462, 1607, 1703, 1774, 1791, 2956, 3020, 3077, 3084, 3604, 3750
Zero-point energy: 65.9 kcal/mol
Entropy at 298.15 K (vibrations below 60 cm^-1 counted as 60): 389.1 J/(mol K)
Rotational constants (GHz): 6.841, 0.798, 0.754

NC(=O)/C=N\CC=O, C4H6N2O2

Frequencies (harmonic, cm-1): 50, 123, 140, 162, 218, 317, 404, 450, 510, 537, 652, 686, 751, 805, 880, 925, 952, 1060, 1099, 1124, 1256, 1358, 1368, 1391, 1416, 1482, 1631, 1707, 1760, 1776, 2965, 2987, 3095, 3137, 3551, 3703
Zero-point energy: 66.4 kcal/mol
Entropy at 298.15 K (vibrations below 60 cm^-1 counted as 60): 373.5 J/(mol K)
Rotational constants (GHz): 3.769, 1.520, 1.259

C#CCC[C@H](F)C(=O)O, C6H7FO2

Frequencies (harmonic, cm-1): 46, 55, 91, 166, 209, 283, 330, 334, 420, 512, 563, 608, 642, 650, 663, 728, 787, 879, 944, 960, 1037, 1089, 1124, 1212, 1241, 1249, 1320, 1357, 1371, 1392, 1414, 1481, 1488, 1854, 2178, 3059, 3063, 3097, 3103, 3126, 3462, 3766
Zero-point energy: 76.3 kcal/mol
Entropy at 298.15 K (vibrations below 60 cm^-1 counted as 60): 401.0 J/(mol K)
Rotational constants (GHz): 3.064, 0.906, 0.826

C#CCCC(=O)OO, C5H6O3

Frequencies (harmonic, cm-1): 30, 67, 166, 186, 270, 320, 353, 432, 472, 540, 617, 653, 664, 703, 852, 900, 914, 998, 1030, 1062, 1180, 1253, 1266, 1370, 1404, 1477, 1482, 1502, 1798, 2182, 3064, 3069, 3111, 3135, 3463, 3519
Zero-point energy: 65.1 kcal/mol
Entropy at 298.15 K (vibrations below 60 cm^-1 counted as 60): 379.2 J/(mol K)
Rotational constants (GHz): 3.660, 1.248, 1.122

N#CC/C=C(/O)Cc1cccs1, C9H9NOS

Frequencies (harmonic, cm-1): 39, 50, 58, 90, 114, 191, 270, 279, 305, 350, 377, 437, 451, 485, 512, 575, 630, 647, 709, 743, 761, 815, 821, 867, 874, 915, 932, 934, 950, 1064, 1082, 1097, 1145, 1205, 1234, 1262, 1287, 1310, 1328, 1337, 1395, 1405, 1475, 1476, 1481, 1579, 1749, 2291, 3043, 3062, 3115, 3122, 3201, 3207, 3225, 3258, 3770
Zero-point energy: 100.6 kcal/mol
Entropy at 298.15 K (vibrations below 60 cm^-1 counted as 60): 454.7 J/(mol K)
Rotational constants (GHz): 1.413, 0.549, 0.432